## Calculated isomers (isolated molecules, 298.15 K, ±0.9 kJ/mol)

### C4H7F3N2O2

isomer	ΔH relative to the lowest isomer listed (kJ/mol)
NCC/C(=N/O)OC(F)(F)F	4.4
NCC/C(=N\O)OC(F)(F)F	0.0

### C7H11NO2

isomer	ΔH relative to the lowest isomer listed (kJ/mol)
COCCO/C=C\CC#N	0.0
COCCO/C=C/CC#N	1.4

### C7H15N3O2S2

isomer	ΔH relative to the lowest isomer listed (kJ/mol)
CN(C)[C@H]1[C@@H](S(N)(=O)=O)[C@@H]2CN[C@]21S	235.1
CN(C)[C@H]1[C@H](S(N)(=O)=O)[C@@H]2CN[C@@]21S	0.0

### C10H11BrF4O2

isomer	ΔH relative to the lowest isomer listed (kJ/mol)
C=C[C@]1(Br)[C@H]2COC[C@@]2(OC(F)(F)F)C[C@H]1F	0.0
C=C[C@]1(Br)[C@H](F)C[C@@]2(OC(F)(F)F)COC[C@H]21	0.3
C=C[C@]1(Br)[C@H](F)C[C@]2(OC(F)(F)F)COC[C@H]21	51.8
C=C[C@]1(Br)[C@H]2COC[C@]2(OC(F)(F)F)C[C@H]1F	64.5